Conformers, computed (isolated molecules, atoms numbered as in the SMILES, hydrogens last, ±0.1 kcal/mol):

**COc1c(C)c(C(C)(C)C)c(Cl)c([N+](=O)[O-])c1S**

conformer	shape	energy above the lowest (kcal/mol)
1	C1-O2-C3-C4 -82°; C4-C6-C7-C8 -110°; C11-C13-N14-O15 -81°; C13-C17-S18-H34 21°	0.00
2	C1-O2-C3-C4 -84°; C4-C6-C7-C8 125°; C11-C13-N14-O15 106°; C13-C17-S18-H34 -157°	0.24
3	C1-O2-C3-C4 -100°; C4-C6-C7-C8 -173°; C11-C13-N14-O15 113°; C13-C17-S18-H34 -156°	1.42

**COc1c(C)c([Si](C)(C)C)n(C=O)c1NN**

conformer	shape	energy above the lowest (kcal/mol)
1	C1-O2-C3-C4 -76°; C4-C6-Si7-C8 -118°; C6-N11-C12-O13 -1°; N11-C14-N15-N16 -72°; C14-N15-N16-H34 -79°	0.00
2	C1-O2-C3-C4 -79°; C4-C6-Si7-C8 -113°; C6-N11-C12-O13 7°; N11-C14-N15-N16 85°; C14-N15-N16-H34 -92°	0.06
3	C1-O2-C3-C4 77°; C4-C6-Si7-C8 -2°; C6-N11-C12-O13 -3°; N11-C14-N15-N16 -74°; C14-N15-N16-H34 -81°	0.08
4	C1-O2-C3-C4 -101°; C4-C6-Si7-C8 -117°; C6-N11-C12-O13 179°; N11-C14-N15-N16 -140°; C14-N15-N16-H34 32°; hydrogen bond N15-H···O13 2.02 Å	0.46
5	C1-O2-C3-C4 91°; C4-C6-Si7-C8 -120°; C6-N11-C12-O13 178°; N11-C14-N15-N16 147°; C14-N15-N16-H34 -31°; hydrogen bond N15-H···O13 2.02 Å	0.50

**COc1c(C)cc(C(C)(C)NO)cc1C(C)(C)C/C(C=O)=N\O**

conformer	shape	energy above the lowest (kcal/mol)
1	C1-O2-C3-C4 78°; C6-C7-C8-C9 -121°; C7-C8-N11-O12 -70°; C8-N11-O12-H38 104°; C13-C14-C15-C16 -28°; hydrogen bond O12-H···O21 2.00 Å	0.00
2	C1-O2-C3-C4 73°; C6-C7-C8-C9 4°; C7-C8-N11-O12 56°; C8-N11-O12-H38 122°; C13-C14-C15-C16 50°; hydrogen bond O23-H···O12 1.94 Å	1.44
3	C1-O2-C3-C4 -64°; C6-C7-C8-C9 159°; C7-C8-N11-O12 71°; C8-N11-O12-H38 -116°; C13-C14-C15-C16 -126°	1.58
4	C1-O2-C3-C4 -76°; C6-C7-C8-C9 169°; C7-C8-N11-O12 175°; C8-N11-O12-H38 124°; C13-C14-C15-C16 134°	1.60
5	C1-O2-C3-C4 -66°; C6-C7-C8-C9 -120°; C7-C8-N11-O12 -54°; C8-N11-O12-H38 -123°; C13-C14-C15-C16 -124°	2.40

**COc1c(C)cc(Cc2nnc(N(C)CCl)o2)cc1SCB(O)O**

conformer	shape	energy above the lowest (kcal/mol)
1	C1-O2-C3-C4 -100°; C6-C7-C8-C9 -78°; C7-C8-C9-N10 123°; N11-C12-N13-C14 14°; C12-N13-C15-Cl16 -73°	0.00
2	C1-O2-C3-C4 -98°; C6-C7-C8-C9 129°; C7-C8-C9-N10 108°; N11-C12-N13-C14 12°; C12-N13-C15-Cl16 -76°	0.41
3	C1-O2-C3-C4 -111°; C6-C7-C8-C9 -124°; C7-C8-C9-N10 -1°; N11-C12-N13-C14 -11°; C12-N13-C15-Cl16 73°; hydrogen bond O24-H···N10 1.99 Å	1.16
4	C1-O2-C3-C4 -97°; C6-C7-C8-C9 55°; C7-C8-C9-N10 -115°; N11-C12-N13-C14 9°; C12-N13-C15-Cl16 -73°	3.66
5	C1-O2-C3-C4 95°; C6-C7-C8-C9 -78°; C7-C8-C9-N10 110°; N11-C12-N13-C14 -162°; C12-N13-C15-Cl16 -81°	3.88

**COc1c(C)ccc(OC(C)(C(F)F)C(F)F)c1NN**

conformer	shape	energy above the lowest (kcal/mol)
1	C1-O2-C3-C4 106°; C7-C8-O9-C10 -88°; C8-O9-C10-C11 -24°; O9-C10-C12-F13 -76°; O9-C10-C15-F16 -58°	0.00
2	C1-O2-C3-C4 89°; C7-C8-O9-C10 89°; C8-O9-C10-C11 26°; O9-C10-C12-F13 56°; O9-C10-C15-F16 76°	0.49
3	C1-O2-C3-C4 -89°; C7-C8-O9-C10 91°; C8-O9-C10-C11 36°; O9-C10-C12-F13 -71°; O9-C10-C15-F16 -48°	0.54
4	C1-O2-C3-C4 -85°; C7-C8-O9-C10 -88°; C8-O9-C10-C11 -44°; O9-C10-C12-F13 -180°; O9-C10-C15-F16 66°	0.96
5	C1-O2-C3-C4 -88°; C7-C8-O9-C10 -91°; C8-O9-C10-C11 0°; O9-C10-C12-F13 -168°; O9-C10-C15-F16 51°	1.16

**COc1c(C)nc(NO)nc1Cl**

conformer	shape	energy above the lowest (kcal/mol)
1	C1-O2-C3-C4 -101°; N6-C7-N8-O9 -19°; C7-N8-O9-H20 14°; hydrogen bond O9-H···N6 1.95 Å	0.00
2	C1-O2-C3-C4 -101°; N6-C7-N8-O9 -163°; C7-N8-O9-H20 -14°; hydrogen bond O9-H···N10 1.96 Å	0.06
3	C1-O2-C3-C4 -98°; N6-C7-N8-O9 163°; C7-N8-O9-H20 17°; hydrogen bond O9-H···N10 1.97 Å	0.19